Vibrations (calculated, gas phase, harmonic)

**C[C@H]1CC[C@]2(Cl)C[C@@](F)(OCNN)[C@H](C)S[C@H]2C1, C12H22ClFN2OS**

Frequencies (harmonic, cm-1): 49, 59, 84, 97, 132, 147, 169, 176, 205, 208, 218, 227, 236, 245, 246, 279, 313, 324, 334, 341, 368, 412, 421, 434, 453, 466, 496, 505, 525, 558, 600, 633, 671, 728, 766, 785, 810, 825, 855, 889, 900, 936, 946, 964, 974, 985, 998, 1012, 1023, 1036, 1066, 1075, 1091, 1105, 1117, 1128, 1146, 1170, 1176, 1182, 1201, 1229, 1234, 1247, 1281, 1287, 1299, 1313, 1328, 1333, 1341, 1343, 1352, 1356, 1379, 1390, 1396, 1407, 1413, 1415, 1416, 1467, 1482, 1486, 1499, 1499, 1502, 1505, 1507, 1511, 1519, 1671, 2995, 3016, 3023, 3029, 3039, 3041, 3054, 3058, 3074, 3083, 3085, 3087, 3089, 3105, 3111, 3118, 3132, 3142, 3159, 3454, 3480, 3589
Zero-point energy: 902.5 kJ/mol
Entropy at 298.15 K (vibrations below 60 cm^-1 counted as 60): 567.9 J/(mol K)
Rotational constants (GHz): 0.571, 0.258, 0.240

**C[C@H]1CC[C@]2(N)CCCC[C@@H]2[C@H]1[C@@H](C)[C@@]12CC[C@H]1CCCS2, C20H35NS**

Frequencies (harmonic, cm-1): 29, 62, 70, 122, 135, 145, 160, 180, 198, 217, 219, 242, 251, 264, 277, 289, 297, 305, 308, 316, 340, 363, 370, 387, 395, 405, 440, 446, 454, 473, 484, 508, 530, 552, 561, 594, 613, 641, 660, 677, 743, 775, 788, 816, 829, 846, 850, 859, 863, 880, 896, 909, 914, 918, 932, 947, 967, 974, 979, 991, 1003, 1019, 1034, 1037, 1044, 1051, 1056, 1069, 1072, 1083, 1087, 1103, 1115, 1122, 1133, 1142, 1161, 1169, 1176, 1188, 1190, 1200, 1210, 1212, 1235, 1244, 1251, 1255, 1267, 1268, 1271, 1298, 1311, 1316, 1331, 1333, 1336, 1338, 1344, 1355, 1364, 1367, 1369, 1373, 1379, 1385, 1394, 1396, 1398, 1405, 1409, 1415, 1425, 1452, 1479, 1483, 1488, 1490, 1491, 1494, 1496, 1498, 1501, 1503, 1506, 1514, 1517, 1523, 1544, 1649, 2990, 3004, 3006, 3008, 3016, 3021, 3022, 3029, 3037, 3038, 3041, 3047, 3048, 3050, 3054, 3056, 3061, 3068, 3070, 3071, 3073, 3083, 3088, 3088, 3090, 3094, 3101, 3119, 3123, 3125, 3144, 3150, 3167, 3471, 3558
Zero-point energy: 1381.7 kJ/mol
Entropy at 298.15 K (vibrations below 60 cm^-1 counted as 60): 601.7 J/(mol K)
Rotational constants (GHz): 0.473, 0.193, 0.165

**C[C@H]1CC[C@@]2(S(=O)(=O)N[C@H]3CCCCCN3)OCC[C@H](C#N)[C@@H]2C1, C17H29N3O3S**

Frequencies (harmonic, cm-1): 20, 35, 54, 69, 80, 99, 106, 129, 156, 166, 180, 183, 206, 217, 230, 238, 253, 276, 288, 301, 316, 330, 341, 358, 379, 398, 405, 416, 432, 447, 451, 487, 490, 496, 514, 529, 550, 560, 595, 612, 644, 651, 718, 768, 776, 794, 799, 847, 849, 861, 880, 883, 887, 910, 926, 945, 966, 974, 982, 1002, 1007, 1010, 1030, 1047, 1051, 1058, 1069, 1083, 1090, 1109, 1128, 1138, 1147, 1151, 1158, 1168, 1181, 1187, 1197, 1209, 1220, 1245, 1246, 1269, 1276, 1287, 1288, 1311, 1317, 1317, 1325, 1334, 1343, 1358, 1358, 1370, 1374, 1381, 1388, 1391, 1394, 1395, 1404, 1405, 1406, 1406, 1416, 1421, 1422, 1458, 1479, 1485, 1489, 1490, 1491, 1493, 1498, 1505, 1511, 1512, 1513, 1523, 1525, 2293, 2979, 3008, 3015, 3022, 3027, 3031, 3031, 3033, 3035, 3038, 3042, 3043, 3047, 3051, 3066, 3074, 3077, 3079, 3082, 3086, 3102, 3103, 3108, 3110, 3112, 3120, 3157, 3540, 3585
Zero-point energy: 1219.0 kJ/mol
Entropy at 298.15 K (vibrations below 60 cm^-1 counted as 60): 650.2 J/(mol K)
Rotational constants (GHz): 0.403, 0.153, 0.142

**C[C@H]1CC[C@@]2(S(=O)(=O)N[C@H]3CCCCCN3)OCC[C@@H](C#N)[C@@H]2C1, C17H29N3O3S**

Frequencies (harmonic, cm-1): 24, 29, 40, 74, 78, 98, 110, 116, 139, 161, 183, 191, 207, 214, 229, 254, 256, 279, 290, 293, 312, 328, 337, 347, 359, 373, 386, 401, 408, 417, 444, 465, 498, 511, 527, 540, 557, 580, 588, 613, 629, 661, 687, 745, 767, 779, 817, 844, 858, 866, 874, 892, 895, 906, 930, 939, 948, 978, 980, 992, 994, 1011, 1025, 1034, 1040, 1054, 1068, 1070, 1094, 1114, 1123, 1127, 1144, 1147, 1160, 1174, 1182, 1185, 1194, 1215, 1231, 1235, 1250, 1259, 1274, 1285, 1298, 1299, 1317, 1319, 1330, 1337, 1337, 1357, 1362, 1369, 1377, 1381, 1382, 1386, 1394, 1396, 1402, 1403, 1406, 1416, 1420, 1424, 1432, 1436, 1480, 1486, 1490, 1491, 1492, 1497, 1498, 1506, 1510, 1511, 1515, 1517, 1524, 2290, 2990, 3010, 3012, 3018, 3030, 3035, 3040, 3041, 3046, 3047, 3051, 3055, 3065, 3069, 3075, 3081, 3084, 3089, 3090, 3091, 3096, 3103, 3106, 3107, 3112, 3120, 3130, 3569, 3594
Zero-point energy: 1218.2 kJ/mol
Entropy at 298.15 K (vibrations below 60 cm^-1 counted as 60): 653.7 J/(mol K)
Rotational constants (GHz): 0.474, 0.133, 0.123

**C[C@H]1CC[C@]23CN[C@@](C)(C(F)(F)F)C[C@@H]2CC[C@H]3C1, C15H24F3N**

Frequencies (harmonic, cm-1): 50, 59, 75, 115, 149, 172, 210, 235, 243, 253, 254, 275, 301, 307, 332, 340, 352, 383, 400, 429, 446, 453, 472, 494, 523, 536, 552, 563, 586, 598, 618, 627, 684, 728, 778, 787, 835, 858, 904, 911, 914, 929, 943, 946, 958, 973, 1005, 1019, 1026, 1053, 1059, 1085, 1088, 1100, 1119, 1125, 1146, 1156, 1163, 1179, 1184, 1188, 1200, 1212, 1218, 1228, 1231, 1254, 1277, 1278, 1286, 1310, 1314, 1318, 1330, 1336, 1351, 1364, 1378, 1380, 1381, 1390, 1412, 1414, 1416, 1456, 1472, 1487, 1492, 1497, 1501, 1502, 1504, 1505, 1506, 1510, 1511, 1520, 1542, 2969, 2983, 2999, 3022, 3024, 3030, 3030, 3034, 3037, 3048, 3052, 3059, 3065, 3067, 3095, 3096, 3097, 3098, 3102, 3103, 3105, 3134, 3144, 3566
Zero-point energy: 995.8 kJ/mol
Entropy at 298.15 K (vibrations below 60 cm^-1 counted as 60): 537.1 J/(mol K)
Rotational constants (GHz): 0.737, 0.244, 0.220

**C[C@H]1CC[C@]23CN[C@@](C)(C(F)(F)F)C[C@@H]2CC[C@@H]3C1, C15H24F3N**

Frequencies (harmonic, cm-1): 56, 61, 74, 123, 144, 181, 186, 226, 238, 246, 251, 256, 269, 307, 322, 326, 335, 349, 371, 419, 432, 452, 473, 481, 508, 542, 563, 583, 608, 609, 641, 651, 691, 738, 780, 797, 821, 850, 870, 887, 902, 941, 945, 956, 970, 986, 1005, 1030, 1045, 1053, 1053, 1061, 1093, 1099, 1111, 1125, 1136, 1160, 1170, 1172, 1187, 1196, 1200, 1216, 1225, 1243, 1258, 1262, 1270, 1291, 1300, 1312, 1317, 1320, 1334, 1343, 1347, 1359, 1365, 1380, 1393, 1395, 1401, 1411, 1414, 1418, 1430, 1483, 1484, 1489, 1496, 1498, 1502, 1504, 1506, 1506, 1519, 1520, 1522, 2990, 2997, 3005, 3013, 3017, 3024, 3034, 3037, 3046, 3048, 3051, 3053, 3061, 3064, 3074, 3089, 3092, 3097, 3097, 3105, 3110, 3133, 3146, 3556
Zero-point energy: 994.6 kJ/mol
Entropy at 298.15 K (vibrations below 60 cm^-1 counted as 60): 541.1 J/(mol K)
Rotational constants (GHz): 0.822, 0.229, 0.215